Electron affinities of radicals (computed, gas phase, 298.15 K, machine-learned potential, ±0.02 eV):

radical: anion, electron affinity (eV)
[CH2]S(=O)(=O)C1CN(C#N)CCO1: [CH2-]S(=O)(=O)C1CN(C#N)CCO1, 2.746
CS(=O)(=O)[C]1CN(C#N)CCO1: CS(=O)(=O)[C-]1CN(C#N)CCO1, 2.327
[CH2]S(=O)(=O)C1CN(C(=O)O)CCO1: [CH2-]S(=O)(=O)C1CN(C(=O)O)CCO1, 2.581
CS(=O)(=O)[C]1CN(C(=O)O)CCO1: CS(=O)(=O)[C-]1CN(C(=O)O)CCO1, 2.003
CS(=O)(=O)C1CN(C([O])=O)CCO1: CS(=O)(=O)C1CN(C(=O)[O-])CCO1, 3.851
[CH2]S(=O)(=O)C1CN(C(F)(F)F)CCO1: [CH2-]S(=O)(=O)C1CN(C(F)(F)F)CCO1, 2.504
CS(=O)(=O)[C]1CN(C(F)(F)F)CCO1: CS(=O)(=O)[C-]1CN(C(F)(F)F)CCO1, 2.070
[CH2]S(=O)(=O)C1CN(C=O)CCO1: [CH2-]S(=O)(=O)C1CN(C=O)CCO1, 2.667
CS(=O)(=O)[C]1CN(C=O)CCO1: CS(=O)(=O)[C-]1CN(C=O)CCO1, 2.115
[CH2]S(=O)(=O)C1CN(CN)CCO1: [CH2-]S(=O)(=O)C1CN(CN)CCO1, 2.415
CS(=O)(=O)[C]1CN(CN)CCO1: CS(=O)(=O)[C-]1CN(CN)CCO1, 1.807
CS(=O)(=O)C1CN(C[NH])CCO1: CS(=O)(=O)C1CN(C[NH-])CCO1, 1.524